**Electron affinities of radicals (computed, isolated molecules, 298.15 K, ±2 kJ/mol)**

radical	anion	electron affinity (kJ/mol)
C=CS(=O)(=O)[CH]CSC	C=CS(=O)(=O)[CH-]CSC	228